Relaxed molecules, calculated positions (Å). Atoms in the order of the SMILES, hydrogens last

atom x y z
N1 -1.312 1.527 -2.544
C2 -0.858 1.616 -1.485
C3 -0.281 1.691 -0.147
C4 0.153 0.357 0.439
O5 0.650 0.396 1.578
C6 -0.018 -0.850 -0.296
C7 0.394 -1.997 0.320
O8 0.918 -2.073 1.492
F9 0.277 -3.157 -0.270
H10 0.590 2.346 -0.160
H11 -1.004 2.133 0.538
H12 -0.449 -0.881 -1.281
H13 0.942 -1.108 1.817

Bonds of each atom but hydrogen, with their lengths:
N1: C2 1.156
C2: N1 1.156, C3 1.459
C3: C2 1.459, C4 1.520, H10 1.090, H11 1.090
C4: C3 1.520, O5 1.243, C6 1.423
O5: C4 1.243
C6: C4 1.423, C7 1.366, H12 1.076
C7: C6 1.366, O8 1.286, F9 1.307
O8: C7 1.286, H13 1.019
F9: C7 1.307

Double bonds: C4=O5, C6=C7
Triple bond: N1#C2

C6=C7 E: C4 and F9 on opposite sides

SMILES: N#CCC(=O)/C=C(\O)F

atom x y z
C1 -2.979 1.688 0.926
C2 -1.561 2.077 0.655
O3 -0.923 2.889 1.282
O4 -1.060 1.406 -0.398
C5 0.344 1.655 -0.623
O6 0.557 2.940 -1.095
C7 0.780 0.701 -1.689
C8 1.049 -0.600 -1.521
C9 0.958 -1.301 -0.227
O10 0.543 -0.813 0.806
C11 1.437 -2.764 -0.214
C12 1.391 -3.459 1.112
O13 1.811 -3.284 -1.240
H14 -3.582 1.862 0.037
H15 -3.361 2.267 1.759
H16 -3.021 0.625 1.154
H17 0.849 1.482 0.326
H18 0.409 3.528 -0.348
H19 0.882 1.147 -2.670
H20 1.371 -1.198 -2.361
H21 0.361 -3.496 1.469
H22 1.952 -2.890 1.851
H23 1.793 -4.460 1.007

Bonds of each atom but hydrogen, with their lengths:
C1: C2 1.495, H14 1.088, H15 1.084, H16 1.088
C2: C1 1.495, O3 1.208, O4 1.345
O3: C2 1.208
O4: C2 1.345, C5 1.444
C5: O4 1.444, O6 1.385, C7 1.496, H17 1.089
O6: C5 1.385, H18 0.962
C7: C5 1.496, C8 1.339, H19 1.082
C8: C7 1.339, C9 1.474, H20 1.080
C9: C8 1.474, O10 1.216, C11 1.539
O10: C9 1.216
C11: C9 1.539, C12 1.498, O13 1.210
C12: C11 1.498, H21 1.091, H22 1.088, H23 1.084
O13: C11 1.210

Double bonds: C2=O3, C7=C8, C9=O10, C11=O13

C5 [C@H]: H17, O6, C7 anticlockwise seen from O4
C7=C8 Z: C5 and C9 on the same side

SMILES: CC(=O)O[C@H](O)/C=C\C(=O)C(C)=O